Isomers, computed (gas phase, 298.15 K)

**C10H14O4 (±0.6 kcal/mol)**

isomer: enthalpy above the lowest of these (kcal/mol)
C=CO[C@@H](/C=C\CC(C)=O)OC(C)=O: 6.3
CC(=O)O/C=C/C(=O)OCC1CCC1: 0.0

**C16H24O3 (±0.8 kcal/mol)**

O=C(CC1CCCC1)[C@@H]1CC[C@@]2(C(=O)O)CC[C@H]2C1: 0.0
CO[C@@]1([C@H](O)c2ccccc2)CCC[C@@H](CCO)C1: 13.5

**C13H24N2 (±0.2 kcal/mol)**

C1C[C@@H]2CCNCC[C@@]23CCCN[C@@H]3C1: 0.0
C1C[C@@H]2CCNCC[C@]23CCCN[C@H]3C1: 6.7
C1C[C@@H]2CCNCC[C@@]23CCCN[C@H]3C1: 2.1
C1C[C@@H]2CCNCC[C@]23CCCN[C@@H]3C1: 3.2

**C6H13O3P (±0.5 kcal/mol)**

CO[C@@](O)(C=O)CP(C)C: 98.0
CP(C)[C@@H](O)CC(=O)CO: 91.6
CP(C)CC(=O)CC(O)O: 79.7
CC(C)C/C=C/P(=O)(O)O: 17.2
CO[C@@](O)(CC=O)P(C)C: 102.0
O=P(O)(O)C1CCCCC1: 0.0